Distorted molecules, calculated forces (hartree/bohr, ±0.00018) and positions (bohr). Atoms in the order of the SMILES, hydrogens last

C[Si](C)(C)N(CC#N)C(=O)O

Energy above the relaxed shape: 0.0643 hartree

23
forces, positions
C -0.0424 -0.0152 -0.0484 2.571 0.217 -3.073
Si -0.0421 -0.0549 -0.0197 1.376 -0.578 0.064
C -0.0579 0.0499 0.0039 1.532 -4.247 0.458
C -0.0630 0.0273 0.0674 2.987 1.158 2.367
N 0.0195 0.0150 -0.0560 -1.974 0.224 0.090
C -0.0102 -0.0139 -0.0076 -3.092 1.715 -2.033
C 0.0770 0.1793 0.0014 -2.256 4.313 -1.863
N -0.0697 -0.1640 -0.0025 -1.323 6.535 -1.813
C 0.0500 -0.0311 0.0343 -3.576 -0.086 1.986
O -0.0630 0.0196 0.0034 -5.679 0.582 2.158
O -0.0032 0.0054 -0.0103 -2.387 -1.381 3.930
H 0.0339 -0.0043 0.0061 4.427 -0.356 -3.458
H 0.0057 0.0156 0.0301 1.593 -0.863 -4.720
H 0.0020 0.0096 0.0010 2.371 2.179 -3.584
H 0.0019 0.0009 0.0042 0.394 -5.102 -1.045
H 0.0556 -0.0216 -0.0029 3.383 -4.692 0.209
H 0.0053 -0.0029 -0.0054 0.773 -4.745 2.316
H 0.0902 -0.0209 -0.0053 4.771 0.611 2.384
H -0.0017 0.0008 0.0012 2.883 3.196 2.149
H 0.0003 0.0140 -0.0282 2.374 0.569 4.363
H -0.0067 0.0014 0.0278 -2.534 1.031 -3.991
H 0.0216 -0.0080 -0.0016 -5.211 1.770 -1.857
H -0.0030 -0.0020 0.0069 -3.664 -1.479 5.204

COC(=O)/C=C/[C@@H](O)c1ccc(F)cc1

Energy above the relaxed shape: 0.3657 hartree

26
forces, positions
C 0.0819 -0.0151 -0.0662 -3.900 -8.599 2.412
O -0.0042 0.0147 -0.1003 -3.743 -5.967 2.713
C 0.1045 -0.0236 0.0246 -2.819 -4.950 -0.001
O -0.0929 0.0190 0.0698 -1.301 -6.015 -1.575
C -0.0322 -0.0038 -0.0011 -2.723 -2.231 0.356
C 0.0223 -0.2546 0.0134 -1.568 -0.740 -1.280
C 0.0662 0.3120 0.1032 -1.533 1.581 -1.453
O -0.0080 -0.2711 0.0411 -2.769 2.910 0.594
C -0.0565 -0.1572 0.0837 1.149 3.559 -0.903
C -0.0641 -0.0191 -0.0657 2.081 4.435 -3.005
C 0.1837 0.0862 0.0435 4.307 5.361 -2.732
C -0.0267 -0.0271 0.0270 5.653 5.223 -0.414
F 0.0023 0.0127 -0.0361 7.860 6.281 0.318
C -0.0308 -0.0257 0.0620 4.758 3.892 1.718
C -0.0327 0.0729 -0.1360 2.389 2.726 1.857
H -0.0266 -0.0051 -0.0033 -1.867 -9.252 2.657
H 0.0110 0.0276 0.0191 -4.573 -9.453 0.529
H -0.0485 -0.0261 0.0668 -5.013 -9.453 3.649
H -0.0243 0.0075 0.0281 -3.810 -1.379 1.739
H 0.0118 0.0011 -0.0339 -0.354 -1.948 -2.313
H -0.0336 0.0375 -0.1070 -2.156 2.501 -2.901
H -0.0331 0.2322 -0.0206 -3.055 4.428 0.614
H -0.0003 0.0027 0.0233 1.248 4.266 -4.939
H -0.0055 -0.0001 -0.0209 5.430 6.519 -3.966
H 0.0068 0.0033 -0.0252 5.764 3.891 3.573
H 0.0296 -0.0005 0.0111 0.732 2.015 2.907

OCC/C=C/C=C\C=C\C(F)F

Energy above the relaxed shape: 0.3232 hartree

24
forces, positions
O -0.0703 0.1393 -0.2771 1.806 4.635 -4.734
C 0.0555 -0.0420 0.0229 1.978 2.969 -6.714
C 0.0661 0.1309 0.1041 0.646 0.248 -5.953
C -0.0269 -0.0406 0.0813 2.125 -0.612 -3.777
C -0.0568 0.0747 -0.1245 1.106 -0.959 -1.321
C 0.0668 -0.0026 -0.1488 2.249 -1.692 0.894
C -0.0321 -0.0747 0.2954 1.096 -1.615 2.877
C 0.1461 0.0906 -0.5390 -1.347 -1.051 4.232
C -0.0864 -0.0815 0.4295 -2.144 -1.353 6.157
C -0.0923 -0.0243 0.1151 -4.551 -0.525 6.839
F 0.0428 0.0547 -0.0245 -6.143 -2.873 7.859
F 0.0123 -0.0436 -0.0645 -4.708 1.198 9.075
H 0.0522 -0.1136 0.2779 2.044 4.155 -3.334
H -0.0079 0.0059 -0.0039 1.193 3.752 -8.409
H -0.0493 -0.0110 -0.0049 4.228 2.781 -7.016
H 0.0217 -0.1034 -0.1481 0.804 -0.583 -7.475
H -0.0523 0.0080 0.0229 -1.212 0.712 -5.756
H 0.0091 0.0024 -0.0187 4.047 -1.271 -3.823
H 0.0265 -0.0204 0.0092 -0.893 -0.098 -1.308
H 0.0201 -0.0098 0.0161 4.052 -2.458 0.488
H -0.0284 0.0417 -0.0444 2.345 -2.912 4.638
H 0.0173 -0.0099 0.0543 -2.625 -0.276 2.420
H -0.0209 0.0113 -0.0143 -0.888 -2.205 7.688
H -0.0130 0.0180 -0.0164 -5.769 0.091 5.409

CC(C)[C@@H]1CN=NN1

Energy above the relaxed shape: 0.0919 hartree

19
forces, positions
C 0.0342 0.0482 -0.1186 -2.581 2.482 0.238
C 0.0230 -0.0235 -0.0012 -1.453 0.059 -0.678
C 0.0796 -0.0433 -0.0267 -3.149 -2.074 0.562
C -0.0865 -0.0650 0.0921 1.437 -0.151 0.297
C -0.0319 0.0419 -0.0199 3.278 1.664 -0.534
N 0.0631 0.0359 -0.0086 5.585 0.310 -0.614
N -0.0435 -0.0257 0.0185 5.415 -1.981 -0.494
N -0.0292 -0.0063 0.0022 2.783 -2.574 -0.222
H 0.0023 0.0050 0.0898 -2.549 2.909 2.051
H -0.0044 -0.0197 0.0143 -1.537 4.150 -0.697
H -0.0235 -0.0112 -0.0019 -4.376 2.935 -0.545
H -0.0162 0.0017 0.0449 -1.245 -0.090 -2.906
H -0.0308 0.0021 -0.0141 -5.004 -1.996 -0.090
H 0.0097 0.0060 -0.0214 -3.203 -2.172 2.682
H -0.0322 0.0309 0.0289 -2.141 -3.918 -0.324
H 0.0293 0.0074 -0.0596 0.834 -0.164 2.730
H 0.0155 0.0059 0.0189 2.677 2.068 -2.563
H 0.0164 -0.0160 -0.0191 3.158 3.417 0.661
H 0.0252 0.0255 -0.0184 2.169 -4.144 0.843